Bond lengths and angles (calculated, gas phase, atoms numbered as in the SMILES, hydrogens last):

NCc1ncc2ccc(Cc3ncncn3)cc2n1:

| bond | length (Å) |
| --- | --- |
| N1-C2 | 1.447 |
| C2-C3 | 1.511 |
| C3:N4 | 1.370 |
| N4:C5 | 1.308 |
| C5:C6 | 1.415 |
| C6:C7 | 1.412 |
| C7:C8 | 1.370 |
| C8:C9 | 1.419 |
| C9-C10 | 1.511 |
| C10-C11 | 1.501 |
| C11:N12 | 1.336 |
| N12:C13 | 1.330 |
| C13:N14 | 1.332 |
| N14:C15 | 1.331 |
| C15:N16 | 1.331 |
| C9:C17 | 1.374 |
| C17:C18 | 1.412 |
| C18:N19 | 1.365 |
| N19:C3 | 1.308 |
| C18:C6 | 1.408 |
| N16:C11 | 1.336 |

| angle | value (degrees) |
| --- | --- |
| N1-C2-C3 | 116.9 |
| C2-C3-N4 | 114.2 |
| C2-C3-N19 | 119.2 |
| N4-C3-N19 | 126.6 |
| C3-N4-C5 | 116.4 |
| N4-C5-C6 | 122.9 |
| C5-C6-C7 | 124.0 |
| C5-C6-C18 | 115.9 |
| C7-C6-C18 | 120.0 |
| C6-C7-C8 | 119.7 |
| C7-C8-C9 | 120.6 |
| C8-C9-C10 | 119.2 |
| C8-C9-C17 | 120.2 |
| C10-C9-C17 | 120.6 |

CN(C(C)(C)C)S(=O)(=O)c1sc(C(=O)O)nc1C(F)F:

| bond | length (Å) |
| --- | --- |
| C1-N2 | 1.467 |
| N2-C3 | 1.504 |
| C3-C4 | 1.528 |
| C3-C5 | 1.526 |
| C3-C6 | 1.528 |
| N2-S7 | 1.616 |
| S7=O8 | 1.425 |
| S7=O9 | 1.427 |
| S7-C10 | 1.768 |
| C10:S11 | 1.714 |
| S11:C12 | 1.711 |
| C12-C13 | 1.491 |
| C13=O14 | 1.199 |
| C13-O15 | 1.332 |
| C12:N16 | 1.303 |
| N16:C17 | 1.367 |
| C17-C18 | 1.502 |
| C18-F19 | 1.360 |
| C18-F20 | 1.351 |
| C17:C10 | 1.372 |

| angle | value (degrees) |
| --- | --- |
| C1-N2-C3 | 117.4 |
| C1-N2-S7 | 118.1 |
| C3-N2-S7 | 121.5 |
| N2-C3-C4 | 107.6 |
| N2-C3-C5 | 109.7 |
| N2-C3-C6 | 111.7 |
| C4-C3-C5 | 110.1 |
| C4-C3-C6 | 107.3 |
| C5-C3-C6 | 110.3 |
| N2-S7-O8 | 108.5 |
| N2-S7-O9 | 111.4 |
| N2-S7-C10 | 103.6 |
| O8-S7-O9 | 120.3 |
| O8-S7-C10 | 105.9 |

Oc1ccc(S)nn1:

| bond | length (Å) |
| --- | --- |
| O1-C2 | 1.345 |
| C2:C3 | 1.404 |
| C3:C4 | 1.365 |
| C4:C5 | 1.409 |
| C5-S6 | 1.759 |
| C5:N7 | 1.321 |
| N7:N8 | 1.342 |
| N8:C2 | 1.314 |

| angle | value (degrees) |
| --- | --- |
| O1-C2-C3 | 118.6 |
| O1-C2-N8 | 117.4 |
| C3-C2-N8 | 124.0 |
| C2-C3-C4 | 116.3 |
| C3-C4-C5 | 117.5 |
| C4-C5-S6 | 118.9 |
| C4-C5-N7 | 123.2 |
| S6-C5-N7 | 117.9 |
| C5-N7-N8 | 119.2 |
| N7-N8-C2 | 119.8 |

OC/C=C/C=N/c1ccccc1:

| bond | length (Å) |
| --- | --- |
| O1-C2 | 1.422 |
| C2-C3 | 1.489 |
| C3=C4 | 1.338 |
| C4-C5 | 1.452 |
| C5=N6 | 1.278 |
| N6-C7 | 1.410 |
| C7:C8 | 1.396 |
| C8:C9 | 1.390 |
| C9:C10 | 1.390 |
| C10:C11 | 1.393 |
| C11:C12 | 1.388 |
| C12:C7 | 1.396 |

| angle | value (degrees) |
| --- | --- |
| O1-C2-C3 | 107.7 |
| C2-C3-C4 | 124.1 |
| C3-C4-C5 | 121.9 |
| C4-C5-N6 | 121.1 |
| C5-N6-C7 | 117.9 |
| N6-C7-C8 | 122.5 |
| N6-C7-C12 | 118.0 |
| C8-C7-C12 | 119.5 |
| C7-C8-C9 | 120.1 |
| C8-C9-C10 | 120.3 |
| C9-C10-C11 | 119.6 |
| C10-C11-C12 | 120.3 |
| C11-C12-C7 | 120.1 |

C=CC/C(C[Si](C)(C)C)=N\C:

| bond | length (Å) |
| --- | --- |
| C1=C2 | 1.332 |
| C2-C3 | 1.505 |
| C3-C4 | 1.513 |
| C4-C5 | 1.498 |
| C5-Si6 | 1.889 |
| Si6-C7 | 1.868 |
| Si6-C8 | 1.871 |
| Si6-C9 | 1.863 |
| C4=N10 | 1.276 |
| N10-C11 | 1.456 |

| angle | value (degrees) |
| --- | --- |
| C1-C2-C3 | 125.5 |
| C2-C3-C4 | 113.1 |
| C3-C4-C5 | 116.0 |
| C3-C4-N10 | 125.1 |
| C5-C4-N10 | 118.9 |
| C4-C5-Si6 | 112.2 |
| C5-Si6-C7 | 108.4 |
| C5-Si6-C8 | 110.1 |
| C5-Si6-C9 | 108.8 |
| C7-Si6-C8 | 109.4 |
| C7-Si6-C9 | 110.5 |
| C8-Si6-C9 | 109.7 |
| C4-N10-C11 | 118.7 |

O/C(=C\c1ccc(Cl)cc1)Cc1cccs1:

| bond | length (Å) |
| --- | --- |
| O1-C2 | 1.363 |
| C2=C3 | 1.342 |
| C3-C4 | 1.461 |
| C4:C5 | 1.402 |
| C5:C6 | 1.389 |
| C6:C7 | 1.388 |
| C7-Cl8 | 1.733 |
| C7:C9 | 1.388 |
| C9:C10 | 1.387 |
| C2-C11 | 1.505 |
| C11-C12 | 1.500 |
| C12:C13 | 1.370 |
| C13:C14 | 1.424 |
| C14:C15 | 1.364 |
| C15:S16 | 1.713 |
| C10:C4 | 1.401 |
| S16:C12 | 1.721 |

| angle | value (degrees) |
| --- | --- |
| O1-C2-C3 | 122.1 |
| O1-C2-C11 | 115.0 |
| C3-C2-C11 | 122.9 |
| C2-C3-C4 | 129.3 |
| C3-C4-C5 | 124.4 |
| C3-C4-C10 | 117.8 |
| C5-C4-C10 | 117.8 |
| C4-C5-C6 | 120.9 |
| C5-C6-C7 | 119.8 |
| C6-C7-Cl8 | 119.7 |
| C6-C7-C9 | 120.7 |
| Cl8-C7-C9 | 119.6 |
| C7-C9-C10 | 119.0 |
| C9-C10-C4 | 121.8 |